**Bonds broken and formed (computed, gas phase, 298.15 K, bond dissociation enthalpies in kJ/mol, from a machine-learned potential, ±2 kJ/mol)**

C#CCC(=O)c1cccc(F)c1 + OO -> C#CCO + O=C(O)c1cccc(F)c1: ΔH -286.7 kJ/mol
  broken: C-C in C#CCC(=O)c1cccc(F)c1 300.2, O-O in OO 209.5
  formed: C-O in C#CCO 337.1, C-O in O=C(O)c1cccc(F)c1 459.3